Computed acidities of CNC(=O)NCCN (isolated molecules, 298.15 K, machine-learned potential, ±1.9 kJ/mol)

ion formed	atom	deprotonation enthalpy (kJ/mol)
CNC(=O)[N-]CCN	N	1499.7
C[N-]C(=O)NCCN	N	1502.9